Reaction energies, calculated (isolated molecules, 298.15 K, ±3 kJ/mol)

reaction	type	heat of reaction (kJ/mol)	Gibbs energy of reaction (kJ/mol)
CN(C=CCl)CCc1ccccc1 + O → CN(CCc1ccccc1)C(O)CCl	addition of water to the C=C bond	-42.6	3.5
CN(C=CCl)CCc1ccccc1 + ClCl → CN(C=CCl)C(Cl)Cc1ccccc1 + Cl	chlorination of a saturated carbon	-138.8	-136.3
CN(C=CCl)CCc1ccccc1 + BrBr → CN(CCc1ccccc1)C(Br)C(Cl)Br	addition of bromine to the C=C bond	-103.8	-52.4
CN(C=CCl)CCc1ccccc1 + Cl → CN(CCc1ccccc1)CC(Cl)Cl	addition of hydrogen chloride to the C=C bond	-29.4	14.7
C=CCC(F)Cc1ccc(N)cc1 + ClCl → C=CCC(F)(Cl)Cc1ccc(N)cc1 + Cl	chlorination of a saturated carbon	-138.8	-132.2
C=CCC(F)Cc1ccc(N)cc1 + ClCl → C=CC(Cl)C(F)Cc1ccc(N)cc1 + Cl	chlorination of a saturated carbon	-122.5	-117.6
C=CCC(F)Cc1ccc(N)cc1 + O[N+](=O)[O-] → C=CCC(F)Cc1ccc(N)cc1[N+](=O)[O-] + O	nitration of the aromatic ring with nitric acid	-119.3	-108.3
C=CCC(F)Cc1ccc(N)cc1 + Br → CC(Br)CC(F)Cc1ccc(N)cc1	addition of hydrogen bromide to the C=C bond	-83.9	-35.2
CC(=O)Nc1cscc1C(C)(C)C + ClCl → CC(=O)Nc1csc(Cl)c1C(C)(C)C + Cl	chlorination of the aromatic ring	-85.8	-82.8
CC(=O)Nc1cscc1C(C)(C)C + O[N+](=O)[O-] → CC(=O)Nc1c(C(C)(C)C)csc1[N+](=O)[O-] + O	nitration of the aromatic ring with nitric acid	-101.6	-93.6
CC(=O)Nc1cscc1C(C)(C)C + O → CC(=O)O + CC(C)(C)c1cscc1N	hydrolysis of the C(=O)-N bond	12.6	5.9
CC(=O)Nc1cscc1C(C)(C)C + ClCl → CC(=O)Nc1cscc1C(C)(C)CCl + Cl	chlorination of a saturated carbon	-117.4	-114.9